## Proton affinities, computed (gas phase, 298.15 K, ±0.5 kcal/mol)

### COCNCCO

| ion formed | atom | proton affinity (kcal/mol) |
| --- | --- | --- |
| COC[NH2+]CCO | N | 224.0 |
| C[OH+]CNCCO | O | 216.7 |

### NCC(=O)Nc1cccc([N+](=O)[O-])c1

| ion formed | atom | proton affinity (kcal/mol) |
| --- | --- | --- |
| [NH3+]CC(=O)Nc1cccc([N+](=O)[O-])c1 | N | 212.7 |
| NCC(=[OH+])Nc1cccc([N+](=O)[O-])c1 | O | 211.0 |

### C=CC=CCN(C)C

| ion formed | atom | proton affinity (kcal/mol) |
| --- | --- | --- |
| C=CC=CC[NH+](C)C | N | 230.2 |

### CCOC(=O)c1cccc([N+](=O)[O-])c1

| ion formed | atom | proton affinity (kcal/mol) |
| --- | --- | --- |
| CCOC(=[OH+])c1cccc([N+](=O)[O-])c1 | O | 196.0 |
| CC[OH+]C(=O)c1cccc([N+](=O)[O-])c1 | O | 176.4 |

### COC(=O)C1CCCC1C=O

| ion formed | atom | proton affinity (kcal/mol) |
| --- | --- | --- |
| COC(=[OH+])C1CCCC1C=O | O | 212.2 |

### O=C1OCC1[N+](=O)[O-]

| ion formed | atom | proton affinity (kcal/mol) |
| --- | --- | --- |
| O=[N+]([O-])C1COC1=[OH+] | O | 176.0 |